# Tautomers, calculated (isolated molecules, 298.15 K, ±0.03 eV)

tautomer A: tautomer B | ΔH (A to B) (eV) | ΔG (A to B) (eV)
CC(=O)c1ccc2ccc(C(N)=O)nc2c1: C=C(O)c1ccc2ccc(C(=N)O)nc2c1 | 1.019 | 1.059
CC(=O)c1ccc2ccc(C(N)=O)nc2c1: C=C(O)c1ccc2ccc(C(N)=O)nc2c1 | 0.536 | 0.551
CC(=O)c1ccc2ccc(C(N)=O)nc2c1: CC(=O)c1ccc2ccc(C(=N)O)nc2c1 | 0.488 | 0.512